**Bond strengths, calculated (gas phase, 298.15 K, some bonds left out, ±0.6 kcal/mol)**

C=COC(C=CCl)c1ccc([N+](=O)[O-])cc1:

| bond | radicals formed | bond dissociation enthalpy (kcal/mol) |
| --- | --- | --- |
| C-O | C=C[O] + O=[N+]([O-])c1ccc([CH]C=CCl)cc1 | 42.4 |
| C-H | C=CO[C](C=CCl)c1ccc([N+](=O)[O-])cc1 + [H] | 76.8 |
| C-C | C=CO[CH]C=CCl + O=[N+]([O-])c1cc[c]cc1 | 86.1 |
| C-C | C=CO[CH]c1ccc([N+](=O)[O-])cc1 + [CH]=CCl | 86.5 |
| C-Cl | [CH]=CC(OC=C)c1ccc([N+](=O)[O-])cc1 + [Cl] | 96.0 |
| C-O | [CH]=C + [O]C(C=CCl)c1ccc([N+](=O)[O-])cc1 | 103.3 |
| C-H | C=COC(C=[C]Cl)c1ccc([N+](=O)[O-])cc1 + [H] | 109.4 |
| C-H | C=[C]OC(C=CCl)c1ccc([N+](=O)[O-])cc1 + [H] | 110.5 |
| C-H | C=COC([C]=CCl)c1ccc([N+](=O)[O-])cc1 + [H] | 111.3 |
| C-H | [CH]=COC(C=CCl)c1ccc([N+](=O)[O-])cc1 + [H] | 112.9 |
| C-H | C=COC(C=CCl)c1[c]cc([N+](=O)[O-])cc1 + [H] | 113.9 |
| C-H | C=COC(C=CCl)c1c[c]c([N+](=O)[O-])cc1 + [H] | 115.6 |

COP(=O)(OC)c1ccc(C#N)o1:

| bond | radicals formed | bond dissociation enthalpy (kcal/mol) |
| --- | --- | --- |
| C-O | [CH3] + COP([O])(=O)c1ccc(C#N)o1 | 92.1 |
| C-H | [CH2]OP(=O)(OC)c1ccc(C#N)o1 + [H] | 99.7 |
| C-P | CO[P](=O)OC + N#Cc1cc[c]o1 | 108.8 |
| O-P | C[O] + CO[P](=O)c1ccc(C#N)o1 | 110.6 |
| C-H | COP(=O)(OC)c1c[c]c(C#N)o1 + [H] | 121.2 |
| C-H | COP(=O)(OC)c1[c]cc(C#N)o1 + [H] | 121.7 |
| C-C | COP(=O)(OC)c1cc[c]o1 + [C]#N | 137.2 |

CC(CBr)CS(C)(=O)=O:

| bond | radicals formed | bond dissociation enthalpy (kcal/mol) |
| --- | --- | --- |
| C-S | CC(CBr)C[S](=O)=O + [CH3] | 71.8 |
| C-S | [CH2]C(C)CBr + C[S](=O)=O | 72.3 |
| C-Br | [CH2]C(C)CS(C)(=O)=O + [Br] | 72.4 |
| C-C | [CH3] + CS(=O)(=O)C[CH]CBr | 85.5 |
| C-C | C[CH]CS(C)(=O)=O + [CH2]Br | 86.9 |
| C-C | C[CH]CBr + [CH2]S(C)(=O)=O | 88.2 |
| C-H | C[C](CBr)CS(C)(=O)=O + [H] | 92.6 |
| C-H | CC([CH]Br)CS(C)(=O)=O + [H] | 99.0 |
| C-H | CC([CH]S(C)(=O)=O)CBr + [H] | 100.1 |
| C-H | [CH2]C(CBr)CS(C)(=O)=O + [H] | 102.7 |
| C-H | [CH2]S(=O)(=O)CC(C)CBr + [H] | 104.1 |

COc1cc2ccc(C(N)=O)cc2o1:

| bond | radicals formed | bond dissociation enthalpy (kcal/mol) |
| --- | --- | --- |
| C-O | [CH3] + NC(=O)c1ccc2cc([O])oc2c1 | 47.5 |
| C-N | COc1cc2ccc([C]=O)cc2o1 + [NH2] | 97.3 |
| C-H | [CH2]Oc1cc2ccc(C(N)=O)cc2o1 + [H] | 99.7 |
| C-C | COc1cc2cc[c]cc2o1 + N[C]=O | 101.7 |
| N-H | COc1cc2ccc(C([NH])=O)cc2o1 + [H] | 109.8 |
| C-O | C[O] + NC(=O)c1ccc2c[c]oc2c1 | 111.1 |
| C-H | COc1cc2c[c]c(C(N)=O)cc2o1 + [H] | 111.1 |
| C-H | COc1cc2ccc(C(N)=O)[c]c2o1 + [H] | 113.4 |
| C-H | COc1cc2[c]cc(C(N)=O)cc2o1 + [H] | 113.6 |
| C-H | COc1[c]c2ccc(C(N)=O)cc2o1 + [H] | 121.1 |